Computed proton affinities of C=C(C)C(CO)CCC (gas phase, 298.15 K, from a machine-learned potential, ±0.5 kcal/mol)

ion formed: atom; proton affinity (kcal/mol)
C=C(C)C(C[OH2+])CCC: O; 197.1